**Conformers, calculated (isolated molecules, atoms numbered as in the SMILES, hydrogens last, ±0.4 kJ/mol)**

C#Cc1cc(Oc2ccccc2)[nH]n1

{"conformer": "1", "shape": "C4-C5-O6-C7 24°; C5-O6-C7-C8 -136°", "delta_e_kj_per_mol": 0.0}
{"conformer": "2", "shape": "C4-C5-O6-C7 176°; C5-O6-C7-C8 99°", "delta_e_kj_per_mol": 6.7}

O=C[C@@H](/C=C/[N+](=O)[O-])c1ccccc1

{"conformer": "1", "shape": "O1-C2-C3-C4 -4°; C2-C3-C4-C5 135°; C4-C5-N6-O7 -1°; C2-C3-C9-C10 -53°", "delta_e_kj_per_mol": 0.0}
{"conformer": "2", "shape": "O1-C2-C3-C4 -7°; C2-C3-C4-C5 -122°; C4-C5-N6-O7 -177°; C2-C3-C9-C10 127°", "delta_e_kj_per_mol": 2.2}
{"conformer": "3", "shape": "O1-C2-C3-C4 -9°; C2-C3-C4-C5 -129°; C4-C5-N6-O7 179°; C2-C3-C9-C10 125°", "delta_e_kj_per_mol": 2.3}
{"conformer": "4", "shape": "O1-C2-C3-C4 -8°; C2-C3-C4-C5 9°; C4-C5-N6-O7 -180°; C2-C3-C9-C10 110°", "delta_e_kj_per_mol": 3.8}

C=CCCO/C=C/c1ccc(F)cc1

{"conformer": "1", "shape": "C1-C2-C3-C4 115°; C2-C3-C4-O5 175°; C3-C4-O5-C6 -179°; C4-O5-C6-C7 -2°; C6-C7-C8-C9 155°", "delta_e_kj_per_mol": 0.0}
{"conformer": "2", "shape": "C1-C2-C3-C4 -120°; C2-C3-C4-O5 -63°; C3-C4-O5-C6 179°; C4-O5-C6-C7 2°; C6-C7-C8-C9 29°", "delta_e_kj_per_mol": 0.0}
{"conformer": "3", "shape": "C1-C2-C3-C4 124°; C2-C3-C4-O5 -65°; C3-C4-O5-C6 178°; C4-O5-C6-C7 2°; C6-C7-C8-C9 25°", "delta_e_kj_per_mol": 1.6}
{"conformer": "4", "shape": "C1-C2-C3-C4 120°; C2-C3-C4-O5 -65°; C3-C4-O5-C6 180°; C4-O5-C6-C7 -1°; C6-C7-C8-C9 -26°", "delta_e_kj_per_mol": 1.7}
{"conformer": "5", "shape": "C1-C2-C3-C4 3°; C2-C3-C4-O5 -70°; C3-C4-O5-C6 180°; C4-O5-C6-C7 0°; C6-C7-C8-C9 25°", "delta_e_kj_per_mol": 3.1}

C=CCCO/C=C\c1ccc(F)cc1

{"conformer": "1", "shape": "C1-C2-C3-C4 119°; C2-C3-C4-O5 -62°; C3-C4-O5-C6 -175°; C4-O5-C6-C7 -169°; C6-C7-C8-C9 -178°", "delta_e_kj_per_mol": 0.0}
{"conformer": "2", "shape": "C1-C2-C3-C4 122°; C2-C3-C4-O5 63°; C3-C4-O5-C6 177°; C4-O5-C6-C7 171°; C6-C7-C8-C9 5°", "delta_e_kj_per_mol": 0.6}
{"conformer": "3", "shape": "C1-C2-C3-C4 116°; C2-C3-C4-O5 175°; C3-C4-O5-C6 176°; C4-O5-C6-C7 178°; C6-C7-C8-C9 180°", "delta_e_kj_per_mol": 1.1}
{"conformer": "4", "shape": "C1-C2-C3-C4 -115°; C2-C3-C4-O5 -175°; C3-C4-O5-C6 -174°; C4-O5-C6-C7 -171°; C6-C7-C8-C9 -4°", "delta_e_kj_per_mol": 1.2}
{"conformer": "5", "shape": "C1-C2-C3-C4 -3°; C2-C3-C4-O5 68°; C3-C4-O5-C6 175°; C4-O5-C6-C7 168°; C6-C7-C8-C9 177°", "delta_e_kj_per_mol": 1.8}

CC(=O)C[C@@H]1CCC=C[C@H]1CF

{"conformer": "1", "shape": "C1-C2-C4-C5 170°; C2-C4-C5-C6 -70°; C9-C10-C11-F12 -168°", "delta_e_kj_per_mol": 0.0}
{"conformer": "2", "shape": "C1-C2-C4-C5 54°; C2-C4-C5-C6 -174°; C9-C10-C11-F12 -171°", "delta_e_kj_per_mol": 0.9}
{"conformer": "3", "shape": "C1-C2-C4-C5 172°; C2-C4-C5-C6 -65°; C9-C10-C11-F12 -170°", "delta_e_kj_per_mol": 1.1}
{"conformer": "4", "shape": "C1-C2-C4-C5 -180°; C2-C4-C5-C6 -164°; C9-C10-C11-F12 66°", "delta_e_kj_per_mol": 1.6}
{"conformer": "5", "shape": "C1-C2-C4-C5 161°; C2-C4-C5-C6 72°; C9-C10-C11-F12 -168°", "delta_e_kj_per_mol": 2.3}

CSSCCl

{"conformer": "1", "shape": "C1-S2-S3-C4 91°; S2-S3-C4-Cl5 -76°", "delta_e_kj_per_mol": 0.0}
{"conformer": "2", "shape": "C1-S2-S3-C4 -85°; S2-S3-C4-Cl5 -70°", "delta_e_kj_per_mol": 5.3}
{"conformer": "3", "shape": "C1-S2-S3-C4 -88°; S2-S3-C4-Cl5 178°", "delta_e_kj_per_mol": 7.7}

10
CSSCCl conformer 1, 0.0 kJ/mol
C 1.328 0.489 1.233
S 1.268 0.714 -0.562
S 0.327 -0.966 -1.202
C -1.399 -0.483 -1.202
Cl -2.153 -0.404 0.416
H 0.334 0.551 1.663
H 1.791 -0.464 1.471
H 1.948 1.301 1.610
H -1.510 0.497 -1.653
H -1.935 -1.235 -1.775

10
CSSCCl conformer 2, 5.3 kJ/mol
C 0.094 -0.217 -1.867
S -1.070 0.725 -0.853
S 0.119 1.420 0.636
C 0.122 0.059 1.809
Cl -1.426 -0.192 2.648
H -0.481 -0.598 -2.710
H 0.503 -1.055 -1.309
H 0.890 0.426 -2.227
H 0.871 0.304 2.558
H 0.377 -0.873 1.315

10
CSSCCl conformer 3, 7.7 kJ/mol
C -0.439 1.342 1.271
S 0.171 1.514 -0.424
S -0.704 -0.058 -1.363
C 0.536 -1.344 -1.048
Cl -0.061 -2.858 -1.751
H -1.524 1.378 1.281
H -0.085 0.419 1.720
H -0.038 2.189 1.826
H 1.473 -1.088 -1.528
H 0.670 -1.494 0.017